Isomers (computed, gas phase, 298.15 K, ±1 kJ/mol):

C13H17N5O3

isomer                                     enthalpy above the lowest of these (kJ/mol)
C#C[C@@H]1COCCN[C@H]1N(CO)C(=O)Nc1cncnc1   5.7
C#C[C@@H]1COCCN[C@@H]1N(CO)C(=O)Nc1cncnc1  0.0

C3H3BrClN

isomer            enthalpy above the lowest of these (kJ/mol)
Cl/N=C/C=C\Br     135.7
N#C[C@@H](Br)CCl  0.0

C10H16OS

isomer                            enthalpy above the lowest of these (kJ/mol)
C1C[C@@H]2SCC[C@H]3CCO[C@@]32C1   91.2
C1C[C@@H]2SCC[C@@H]3CCO[C@@]32C1  4.2
C1C[C@@H]2SCC[C@@H]3CCO[C@]32C1   1.6
C1C[C@@H]2SCC[C@H]3CCO[C@]32C1    0.0

C5H5ClN2O2

isomer              enthalpy above the lowest of these (kJ/mol)
N#CCC(=O)O/N=C\CCl  1.2
N#CCC(=O)O/N=C/CCl  0.0

C11H16O2

isomer                                enthalpy above the lowest of these (kJ/mol)
C#C[C@@H]1C[C@@H](C)CC[C@H]1OC(C)=O   0.9
C#C[C@@H]1C[C@H](C)CC[C@H]1OC(C)=O    0.2
C#C[C@@H]1C[C@@H](C)CC[C@@H]1OC(C)=O  0.0

C10H12ClNO

isomer                 enthalpy above the lowest of these (kJ/mol)
C/N=C(\CCCl)Oc1ccccc1  1.8
C/N=C(/CCCl)Oc1ccccc1  0.0